Computed reaction thermochemistry (isolated molecules, 298.15 K, ±3 kJ/mol)

reaction	heat of reaction (kJ/mol)
O=C(C=CC1CCC1)OCO + water (O) ⇌ O=C(O)C=CC1CCC1 + OCO	15.3
O=C(C=CC1CCC1)OCO + hydrogen bromide (Br) ⇌ O=C(CC(Br)C1CCC1)OCO	-62.7
O=C(C=CC1CCC1)OCO + hydrogen chloride (Cl) ⇌ O=C(OCO)C(Cl)CC1CCC1	-38.2
O=C(C=CC1CCC1)OCO + chlorine (ClCl) ⇌ O=C(C=CC1(Cl)CCC1)OCO + hydrogen chloride (Cl)	-127.7
C=CCC(=O)NCc1ccc(Cl)cc1 + chlorine (ClCl) ⇌ C=CCC(=O)NCc1ccc(Cl)c(Cl)c1 + hydrogen chloride (Cl)	-110.7
C=CCC(=O)NCc1ccc(Cl)cc1 + 1,3-butadiene (C=CC=C) ⇌ O=C(CC1CC=CCC1)NCc1ccc(Cl)cc1	-169.6
C=CCC(=O)NCc1ccc(Cl)cc1 + hydrogen chloride (Cl) ⇌ O=C(CCCCl)NCc1ccc(Cl)cc1	-67.4
C=CCC(=O)NCc1ccc(Cl)cc1 + water (O) ⇌ CC(O)CC(=O)NCc1ccc(Cl)cc1	-63.6